Isomers, calculated (gas phase, 298.15 K)

**C6H6FNO (±0.4 kcal/mol)**

isomer	ΔH relative to the lowest isomer listed (kcal/mol)
Oc1cc(CF)ccn1	0.0
O=c1cc(CF)cc[nH]1	0.6

**C7H7NO4 (±0.2 kcal/mol)**

isomer	ΔH relative to the lowest isomer listed (kcal/mol)
C#CCC(=O)O/N=C/C(=O)OC	0.0
C#CCC(=O)O/N=C\C(=O)OC	2.6

**C14H26N2O3 (±0.3 kcal/mol)**

isomer	ΔH relative to the lowest isomer listed (kcal/mol)
CO[C@H]1C[C@@H](N)N[C@H]2CCC[C@]21C(C)(C)CC(=O)O	0.0
CO[C@H]1C[C@H](N)N[C@@H]2CCC[C@@]21C(C)(C)CC(=O)O	2.7
CO[C@H]1C[C@@H](N)N[C@H]2CCC[C@@]21C(C)(C)CC(=O)O	10.0
CO[C@H]1C[C@H](N)N[C@H]2CCC[C@@]21C(C)(C)CC(=O)O	12.0

**C12H20N2O5S (±0.9 kcal/mol)**

isomer	ΔH relative to the lowest isomer listed (kcal/mol)
CC(C)(C)c1c(OCO)cnc(S(N)(=O)=O)c1CCO	0.0
COC(=O)[C@H]1C[C@H](OC)[C@@](C#N)(N(C)C)[C@@H]1S(C)(=O)=O	7.0

**C6H8SSi (±0.18 kcal/mol)**

isomer	ΔH relative to the lowest isomer listed (kcal/mol)
[SiH3]/C=C/c1cccs1	0.0
[SiH3]/C=C\c1cccs1	3.0

**C13H13F3 (±0.3 kcal/mol)**

isomer	ΔH relative to the lowest isomer listed (kcal/mol)
C/C=C(\c1ccc(C(F)(F)F)cc1)C1CC1	0.0
C/C=C(/c1ccc(C(F)(F)F)cc1)C1CC1	0.3